## Conformers (calculated, isolated molecules, atoms numbered as in the SMILES, hydrogens last, ±0.1 kcal/mol)

### CC(=N)Cc1cccs1

{"conformer": "1", "shape": "C1-C2-C4-C5 -59°; C2-C4-C5-C6 116°", "energy_above_the_lowest_kcal_per_mol": 0.00}
{"conformer": "2", "shape": "C1-C2-C4-C5 -57°; C2-C4-C5-C6 115°", "energy_above_the_lowest_kcal_per_mol": 0.54}
{"conformer": "3", "shape": "C1-C2-C4-C5 62°; C2-C4-C5-C6 61°", "energy_above_the_lowest_kcal_per_mol": 0.84}

### CC(=N)Cl

{"conformer": "1", "shape": "differs in other angles", "energy_above_the_lowest_kcal_per_mol": 0.00}
{"conformer": "2", "shape": "differs in other angles", "energy_above_the_lowest_kcal_per_mol": 3.11}

### CC(=N)OC(F)(F)F

{"conformer": "1", "shape": "C1-C2-O4-C5 -178°; C2-O4-C5-F6 179°", "energy_above_the_lowest_kcal_per_mol": 0.00}
{"conformer": "2", "shape": "C1-C2-O4-C5 -179°; C2-O4-C5-F6 61°", "energy_above_the_lowest_kcal_per_mol": 0.21}
{"conformer": "3", "shape": "C1-C2-O4-C5 -1°; C2-O4-C5-F6 62°", "energy_above_the_lowest_kcal_per_mol": 1.64}
{"conformer": "4", "shape": "C1-C2-O4-C5 0°; C2-O4-C5-F6 180°", "energy_above_the_lowest_kcal_per_mol": 3.94}

### CC(=N)S

{"conformer": "1", "shape": "C1-C2-S4-H9 -1°", "energy_above_the_lowest_kcal_per_mol": 0.00}
{"conformer": "2", "shape": "C1-C2-S4-H9 180°", "energy_above_the_lowest_kcal_per_mol": 0.20}
{"conformer": "3", "shape": "C1-C2-S4-H9 -1°", "energy_above_the_lowest_kcal_per_mol": 1.43}